Calculated enthalpies of isomers of C16H23NO4S (gas phase, 298.15 K, ±4 kJ/mol)

isomer	enthalpy above the lowest of these (kJ/mol)
C[C@H](c1ccccc1)[C@H]1CC[C@H](C(=O)O)[C@@](N)(S(C)(=O)=O)C1	0.0
CC(=O)[C@H]1CC[C@H]2NCO[C@H](C(=O)O[C@]34C[C@H]3CCCS4)[C@@H]21	185.7
COC(=O)[C@H]1O[C@H]2SCC[C@@H](C(=O)N[C@]34CCC[C@H]3CC4)[C@@H]21	211.5
C[C@H](c1cccc(S(=O)(=O)C[N+](=O)[O-])c1)C1CCCCCC1	391.5